Reaction enthalpies from bond strengths, calculated (gas phase, 298.15 K, bond dissociation enthalpies in kcal/mol, ±0.6 kcal/mol):

NCNC(=O)C(N)CN + CCl -> CC(N)C(=O)NCN + NCCl; broken C-C in NCNC(=O)C(N)CN 71.0, C-Cl in CCl 83.6; formed C-C in CC(N)C(=O)NCN 78.1, C-Cl in NCCl 81.9; ΔH 154.6 - 160.0 = -5.4 kcal/mol

NCNC(=O)C(N)Cc1ccccc1 + O -> NCNC(=O)O + NCCc1ccccc1; broken C-C in NCNC(=O)C(N)Cc1ccccc1 84.0, O-H in O 118.6; formed C-O in NCNC(=O)O 109.4, C-H in NCCc1ccccc1 92.0; ΔH 202.6 - 201.4 = 1.2 kcal/mol